# Calculated conformers (isolated molecules, atoms numbered as in the SMILES, hydrogens last, from a machine-learned potential, ±0.4 kJ/mol)

## CC(=O)Oc1ccc2ccc(S)nc2c1

conformer: shape | ΔE (kJ/mol)
1: C1-C2-O4-C5 180°; C2-O4-C5-C6 64°; C10-C11-S12-H23 180° | 0.00
2: C1-C2-O4-C5 -180°; C2-O4-C5-C6 63°; C10-C11-S12-H23 0° | 4.40
3: C1-C2-O4-C5 1°; C2-O4-C5-C6 -95°; C10-C11-S12-H23 -179° | 17.05

## CC(=O)Oc1ccc2ccc([N+](=O)[O-])nc2c1

1: C1-C2-O4-C5 178°; C2-O4-C5-C6 -61°; C10-C11-N12-O13 -179° | 0.00
2: C1-C2-O4-C5 0°; C2-O4-C5-C6 95°; C10-C11-N12-O13 1° | 20.44
3: C1-C2-O4-C5 -1°; C2-O4-C5-C6 100°; C10-C11-N12-O13 -172° | 20.46

## CC(=O)Oc1ccc2cccnc2c1

1: C1-C2-O4-C5 -180°; C2-O4-C5-C6 -62° | 0.00
2: C1-C2-O4-C5 -1°; C2-O4-C5-C6 96° | 17.17